Conformers, calculated (isolated molecules, atoms numbered as in the SMILES, hydrogens last, machine-learned potential, ±0.1 kcal/mol)

CCCC[C@H](Br)B(O)O:

| conformer | shape | relative energy (kcal/mol) |
| --- | --- | --- |
| 1 | C1-C2-C3-C4 -180°; C2-C3-C4-C5 179°; C3-C4-C5-Br6 68°; C4-C5-B7-O8 -58°; C5-B7-O8-H20 180° | 0.00 |
| 2 | C1-C2-C3-C4 175°; C2-C3-C4-C5 61°; C3-C4-C5-Br6 -178°; C4-C5-B7-O8 -85°; C5-B7-O8-H20 179° | 1.34 |
| 3 | C1-C2-C3-C4 -180°; C2-C3-C4-C5 -179°; C3-C4-C5-Br6 -168°; C4-C5-B7-O8 -1°; C5-B7-O8-H20 178° | 1.84 |

O=C(Nc1cccnc1)c1cc(/C=C/C2CC2)cc2ccccc12:

| conformer | shape | relative energy (kcal/mol) |
| --- | --- | --- |
| 1 | O1-C2-N3-C4 -5°; C2-N3-C4-C5 2°; O1-C2-C10-C11 -44°; C11-C12-C13-C14 7°; C13-C14-C15-C16 146° | 0.00 |
| 2 | O1-C2-N3-C4 1°; C2-N3-C4-C5 9°; O1-C2-C10-C11 -133°; C11-C12-C13-C14 6°; C13-C14-C15-C16 91° | 0.82 |
| 3 | O1-C2-N3-C4 -2°; C2-N3-C4-C5 -3°; O1-C2-C10-C11 -47°; C11-C12-C13-C14 -8°; C13-C14-C15-C16 -23° | 1.44 |
| 4 | O1-C2-N3-C4 -2°; C2-N3-C4-C5 -8°; O1-C2-C10-C11 133°; C11-C12-C13-C14 162°; C13-C14-C15-C16 31° | 2.10 |

O=C(Nc1cccnc1)c1cc(/C=C\C2CC2)cc2ccccc12:

| conformer | shape | relative energy (kcal/mol) |
| --- | --- | --- |
| 1 | O1-C2-N3-C4 1°; C2-N3-C4-C5 7°; O1-C2-C10-C11 -133°; C11-C12-C13-C14 -143°; C13-C14-C15-C16 158° | 0.00 |
| 2 | O1-C2-N3-C4 -2°; C2-N3-C4-C5 -1°; O1-C2-C10-C11 135°; C11-C12-C13-C14 -142°; C13-C14-C15-C16 -134° | 0.06 |
| 3 | O1-C2-N3-C4 -1°; C2-N3-C4-C5 167°; O1-C2-C10-C11 136°; C11-C12-C13-C14 38°; C13-C14-C15-C16 -129° | 1.45 |
| 4 | O1-C2-N3-C4 -2°; C2-N3-C4-C5 -8°; O1-C2-C10-C11 134°; C11-C12-C13-C14 150°; C13-C14-C15-C16 -48° | 1.58 |